Computed deprotonation enthalpies (gas phase, 298.15 K, machine-learned potential, ±0.5 kcal/mol)

O=CCCCC1CO1:

ion formed	atom	deprotonation enthalpy (kcal/mol)
O=C[CH-]CCC1CO1	C	359.2

O=CCCCCCO:

ion formed	atom	deprotonation enthalpy (kcal/mol)
O=C[CH-]CCCCO	C	349.1
O=CCCCCC[O-]	O	368.8